Conformers of CC(=O)Nc1cccc(OCc2ccccc2)c1, computed (gas phase, atoms numbered as in the SMILES, hydrogens last, ±0.4 kJ/mol)

| conformer | shape | energy above the lowest (kJ/mol) |
| --- | --- | --- |
| 1 | C1-C2-N4-C5 -179°; C2-N4-C5-C6 176°; C8-C9-O10-C11 177°; C9-O10-C11-C12 -72°; O10-C11-C12-C13 133° | 0.00 |
| 2 | C1-C2-N4-C5 -180°; C2-N4-C5-C6 -178°; C8-C9-O10-C11 -175°; C9-O10-C11-C12 72°; O10-C11-C12-C13 51° | 0.02 |
| 3 | C1-C2-N4-C5 -177°; C2-N4-C5-C6 177°; C8-C9-O10-C11 178°; C9-O10-C11-C12 -178°; O10-C11-C12-C13 33° | 4.03 |
| 4 | C1-C2-N4-C5 179°; C2-N4-C5-C6 -178°; C8-C9-O10-C11 -1°; C9-O10-C11-C12 73°; O10-C11-C12-C13 25° | 5.57 |
| 5 | C1-C2-N4-C5 -177°; C2-N4-C5-C6 -1°; C8-C9-O10-C11 1°; C9-O10-C11-C12 179°; O10-C11-C12-C13 -56° | 7.72 |